# Enthalpies of homolysis of CC(=O)Nc1cccc(NC(=O)CBr)c1 (computed, isolated molecules, 298.15 K, from a machine-learned potential, ±0.6 kcal/mol)

{"bond": "C-C", "radicals_formed": "[CH3] (methyl radical) + O=[C]Nc1cccc(NC(=O)CBr)c1", "enthalpy_of_homolysis_kcal_per_mol": 88.0}
{"bond": "C-N", "radicals_formed": "C[C]=O (acetyl radical) + [NH]c1cccc(NC(=O)CBr)c1", "enthalpy_of_homolysis_kcal_per_mol": 84.0}
{"bond": "C-N", "radicals_formed": "CC([NH])=O + O=C(CBr)Nc1c[c]ccc1", "enthalpy_of_homolysis_kcal_per_mol": 110.6}
{"bond": "C-N", "radicals_formed": "CC(=O)Nc1c[c]ccc1 + [NH]C(=O)CBr", "enthalpy_of_homolysis_kcal_per_mol": 113.2}
{"bond": "C-N", "radicals_formed": "CC(=O)Nc1cccc([NH])c1 + O=[C]CBr", "enthalpy_of_homolysis_kcal_per_mol": 85.1}
{"bond": "C-C", "radicals_formed": "CC(=O)Nc1cccc(N[C]=O)c1 + [CH2]Br", "enthalpy_of_homolysis_kcal_per_mol": 86.2}
{"bond": "C-Br", "radicals_formed": "[CH2]C(=O)Nc1cccc(NC(C)=O)c1 + [Br] (bromine atom)", "enthalpy_of_homolysis_kcal_per_mol": 65.7}
{"bond": "C-H", "radicals_formed": "[CH2]C(=O)Nc1cccc(NC(=O)CBr)c1 + [H] (hydrogen atom)", "enthalpy_of_homolysis_kcal_per_mol": 97.9}
{"bond": "N-H", "radicals_formed": "CC(=O)[N]c1cccc(NC(=O)CBr)c1 + [H] (hydrogen atom)", "enthalpy_of_homolysis_kcal_per_mol": 97.3}
{"bond": "C-H", "radicals_formed": "CC(=O)Nc1[c]ccc(NC(=O)CBr)c1 + [H] (hydrogen atom)", "enthalpy_of_homolysis_kcal_per_mol": 113.8}
{"bond": "C-H", "radicals_formed": "CC(=O)Nc1c[c]cc(NC(=O)CBr)c1 + [H] (hydrogen atom)", "enthalpy_of_homolysis_kcal_per_mol": 112.9}
{"bond": "C-H", "radicals_formed": "CC(=O)Nc1cc[c]c(NC(=O)CBr)c1 + [H] (hydrogen atom)", "enthalpy_of_homolysis_kcal_per_mol": 114.1}
{"bond": "N-H", "radicals_formed": "CC(=O)Nc1cccc([N]C(=O)CBr)c1 + [H] (hydrogen atom)", "enthalpy_of_homolysis_kcal_per_mol": 98.0}
{"bond": "C-H", "radicals_formed": "CC(=O)Nc1cccc(NC(=O)[CH]Br)c1 + [H] (hydrogen atom)", "enthalpy_of_homolysis_kcal_per_mol": 93.8}
{"bond": "C-H", "radicals_formed": "CC(=O)Nc1[c]c(NC(=O)CBr)ccc1 + [H] (hydrogen atom)", "enthalpy_of_homolysis_kcal_per_mol": 113.5}